Enthalpies of homolysis, computed (gas phase, 298.15 K, ±0.5 kcal/mol)

C#Cc1cc(C#C)on1:

bond,radicals formed,enthalpy of homolysis (kcal/mol)
C-C,C#Cc1c[c]on1 + [C]#C,144.1
C-C,[C]#C + C#Cc1c[c]no1,141.6
C-H,[C]#Cc1cc(C#C)on1 + [H] (hydrogen atom),134.2
C-H,[C]#Cc1cc(C#C)no1 + [H] (hydrogen atom),131.9
C-H,C#Cc1[c]c(C#C)on1 + [H] (hydrogen atom),122.7

C#Cc1cc(C#N)on1:

bond,radicals formed,enthalpy of homolysis (kcal/mol)
C-C,[C]#C + N#Cc1c[c]no1,142.0
C-H,[C]#Cc1cc(C#N)on1 + [H] (hydrogen atom),134.6
C-C,C#Cc1c[c]on1 + [C]#N,133.6
C-H,C#Cc1[c]c(C#N)on1 + [H] (hydrogen atom),123.3

C#Cc1cc(C(=O)O)no1:

bond,radicals formed,enthalpy of homolysis (kcal/mol)
C-C,[C]#C + O=C(O)c1c[c]on1,144.8
C-H,[C]#Cc1cc(C(=O)O)no1 + [H] (hydrogen atom),132.5
C-H,C#Cc1[c]c(C(=O)O)no1 + [H] (hydrogen atom),123.6
O-H,C#Cc1cc(C([O])=O)no1 + [H] (hydrogen atom),111.7
C-O,C#Cc1cc([C]=O)no1 + [OH] (hydroxyl radical),109.8
C-C,C#Cc1c[c]no1 + O=[C]O,106.8